Calculated heats of reaction (isolated molecules, 298.15 K, ±4 kJ/mol)

reaction	type	heat of reaction (kJ/mol)	ΔG (kJ/mol)
ClCc1ccc(Cl)cc1 + nitric acid, O[N+](=O)[O-] -> O=[N+]([O-])c1cc(CCl)ccc1Cl + water, O	nitration of the aromatic ring with nitric acid	-95	-89
ClCc1ccc(Cl)cc1 + water, O -> OCc1ccc(Cl)cc1 + hydrogen chloride, Cl	exchange of chlorine for hydroxyl	27	28
ClCc1ccc(Cl)cc1 + methane, C -> chloromethane, CCl + Cc1ccc(Cl)cc1	exchange of groups with methane	12	5
ClCc1ccc(Cl)cc1 + chlorine, ClCl -> Clc1ccc(C(Cl)Cl)cc1 + hydrogen chloride, Cl	chlorination of a saturated carbon	-108	-105
FC(F)c1ccc(Cc2ccccc2)cc1 + chlorine, ClCl -> FC(F)c1ccc(Cc2ccc(Cl)cc2)cc1 + hydrogen chloride, Cl	chlorination of the aromatic ring	-123	-120
FC(F)c1ccc(Cc2ccccc2)cc1 + nitric acid, O[N+](=O)[O-] -> O=[N+]([O-])c1ccccc1Cc1ccc(C(F)F)cc1 + water, O	nitration of the aromatic ring with nitric acid	-119	-110
FC(F)c1ccc(Cc2ccccc2)cc1 + methane, C -> Cc1ccc(Cc2ccccc2)cc1 + FCF	exchange of groups with methane	26	15
FC(F)c1ccc(Cc2ccccc2)cc1 + chlorine, ClCl -> FC(F)c1ccc(Cc2ccccc2Cl)cc1 + hydrogen chloride, Cl	chlorination of the aromatic ring	-125	-121
Fc1ccc(-c2ccc(F)cc2)cc1 + nitric acid, O[N+](=O)[O-] -> O=[N+]([O-])c1cc(F)ccc1-c1ccc(F)cc1 + water, O	nitration of the aromatic ring with nitric acid	-103	-100
Fc1ccc(-c2ccc(F)cc2)cc1 + chlorine, ClCl -> Fc1ccc(-c2ccc(F)cc2Cl)cc1 + hydrogen chloride, Cl	chlorination of the aromatic ring	-113	-114
Fc1ccc(-c2ccc(F)cc2)cc1 + chlorine, ClCl -> Fc1ccc(-c2ccc(F)c(Cl)c2)cc1 + hydrogen chloride, Cl	chlorination of the aromatic ring	-112	-113
Fc1ccc(-c2ccc(F)cc2)cc1 + nitric acid, O[N+](=O)[O-] -> O=[N+]([O-])c1cc(-c2ccc(F)cc2)ccc1F + water, O	nitration of the aromatic ring with nitric acid	-97	-94
N#CCc1ccc(-c2ccc(F)cc2)cc1 + chlorine, ClCl -> N#CC(Cl)c1ccc(-c2ccc(F)cc2)cc1 + hydrogen chloride, Cl	chlorination of a saturated carbon	-99	-96
N#CCc1ccc(-c2ccc(F)cc2)cc1 + water, O -> NC(=O)Cc1ccc(-c2ccc(F)cc2)cc1	addition of water to the C≡N bond	-80	-33
N#CCc1ccc(-c2ccc(F)cc2)cc1 + methane, C -> hydrogen cyanide, C#N + CCc1ccc(-c2ccc(F)cc2)cc1	exchange of groups with methane	33	30
N#CCc1ccc(-c2ccc(F)cc2)cc1 + nitric acid, O[N+](=O)[O-] -> N#CCc1ccc(-c2ccc(F)cc2)cc1[N+](=O)[O-] + water, O	nitration of the aromatic ring with nitric acid	-118	-110
N#CCc1ccc(C#N)cc1 + chlorine, ClCl -> N#CCc1ccc(C#N)c(Cl)c1 + hydrogen chloride, Cl	chlorination of the aromatic ring	-112	-110
N#CCc1ccc(C#N)cc1 + water, O -> N#Cc1ccc(CC(N)=O)cc1	addition of water to the C≡N bond	-80	-33
N#CCc1ccc(C#N)cc1 + nitric acid, O[N+](=O)[O-] -> N#CCc1ccc(C#N)cc1[N+](=O)[O-] + water, O	nitration of the aromatic ring with nitric acid	-108	-100
N#CCc1ccc(C#N)cc1 + methane, C -> hydrogen cyanide, C#N + CCc1ccc(C#N)cc1	exchange of groups with methane	26	25
N#Cc1ccc(N[N+](=O)[O-])cc1 + nitric acid, O[N+](=O)[O-] -> N#Cc1ccc(N[N+](=O)[O-])cc1[N+](=O)[O-] + water, O	nitration of the aromatic ring with nitric acid	-93	-86
N#Cc1ccc(N[N+](=O)[O-])cc1 + chlorine, ClCl -> N#Cc1ccc(N[N+](=O)[O-])cc1Cl + hydrogen chloride, Cl	chlorination of the aromatic ring	-111	-109
N#Cc1ccc(N[N+](=O)[O-])cc1 + chlorine, ClCl -> N#Cc1ccc(N[N+](=O)[O-])c(Cl)c1 + hydrogen chloride, Cl	chlorination of the aromatic ring	-117	-114
N#Cc1ccc(N[N+](=O)[O-])cc1 + methane, C -> hydrogen cyanide, C#N + Cc1ccc(N[N+](=O)[O-])cc1	exchange of groups with methane	31	27